**Conformers (computed, isolated molecules, atoms numbered as in the SMILES, hydrogens last, from a machine-learned potential, ±0.4 kJ/mol)**

CC(C)/C=N/OC(=O)CB(O)O:

conformer,shape,energy above the lowest (kJ/mol)
1,C1-C2-C4-N5 -117°; C4-N5-O6-C7 -178°; N5-O6-C7-O8 0°; O6-C7-C9-B10 -145°; C7-C9-B10-O11 -21°; hydrogen bond O11-H···O8 1.93 Å,0.0
2,C1-C2-C4-N5 -119°; C4-N5-O6-C7 178°; N5-O6-C7-O8 178°; O6-C7-C9-B10 -177°; C7-C9-B10-O11 178°; hydrogen bond O12-H···O8 1.88 Å,1.9
3,C1-C2-C4-N5 -118°; C4-N5-O6-C7 -174°; N5-O6-C7-O8 1°; O6-C7-C9-B10 -140°; C7-C9-B10-O11 157°; hydrogen bond O12-H···O8 1.96 Å,12.6
4,C1-C2-C4-N5 119°; C4-N5-O6-C7 179°; N5-O6-C7-O8 -3°; O6-C7-C9-B10 -90°; C7-C9-B10-O11 19°,31.8

CC(C)/C=N\OC(=O)CB(O)O:

conformer,shape,energy above the lowest (kJ/mol)
1,C1-C2-C4-N5 155°; C4-N5-O6-C7 -178°; N5-O6-C7-O8 -179°; O6-C7-C9-B10 180°; C7-C9-B10-O11 -180°; hydrogen bond O12-H···O8 1.88 Å,0.0
2,C1-C2-C4-N5 -82°; C4-N5-O6-C7 179°; N5-O6-C7-O8 179°; O6-C7-C9-B10 -178°; C7-C9-B10-O11 179°; hydrogen bond O12-H···O8 1.88 Å,0.1
3,C1-C2-C4-N5 -63°; C4-N5-O6-C7 -176°; N5-O6-C7-O8 3°; O6-C7-C9-B10 -151°; C7-C9-B10-O11 163°; hydrogen bond O12-H···O8 1.92 Å,8.3

CC(C)/C=N\OC(=O)CC(=O)O:

conformer,shape,energy above the lowest (kJ/mol)
1,C1-C2-C4-N5 -154°; C4-N5-O6-C7 172°; N5-O6-C7-O8 178°; O6-C7-C9-C10 -65°; C7-C9-C10-O11 -20°,0.0
2,C1-C2-C4-N5 81°; C4-N5-O6-C7 -177°; N5-O6-C7-O8 -180°; O6-C7-C9-C10 63°; C7-C9-C10-O11 -157°,1.3
3,C1-C2-C4-N5 133°; C4-N5-O6-C7 -177°; N5-O6-C7-O8 1°; O6-C7-C9-C10 -157°; C7-C9-C10-O11 160°; hydrogen bond O12-H···O8 1.77 Å,2.8
4,C1-C2-C4-N5 -118°; C4-N5-O6-C7 -178°; N5-O6-C7-O8 -179°; O6-C7-C9-C10 178°; C7-C9-C10-O11 -97°,4.5

CC(C)/C=N/OC(=O)CCC(=O)O:

conformer,shape,energy above the lowest (kJ/mol)
1,C1-C2-C4-N5 -121°; C4-N5-O6-C7 175°; N5-O6-C7-O8 177°; O6-C7-C9-C10 -175°; C7-C9-C10-C11 69°,0.0
2,C1-C2-C4-N5 -118°; C4-N5-O6-C7 172°; N5-O6-C7-O8 -3°; O6-C7-C9-C10 164°; C7-C9-C10-C11 -67°,0.3
3,C1-C2-C4-N5 4°; C4-N5-O6-C7 -160°; N5-O6-C7-O8 6°; O6-C7-C9-C10 -161°; C7-C9-C10-C11 68°,0.9
4,C1-C2-C4-N5 -4°; C4-N5-O6-C7 178°; N5-O6-C7-O8 -1°; O6-C7-C9-C10 -168°; C7-C9-C10-C11 68°,1.0
5,C1-C2-C4-N5 -119°; C4-N5-O6-C7 -180°; N5-O6-C7-O8 0°; O6-C7-C9-C10 180°; C7-C9-C10-C11 180°,2.9

CC(C)/C=N\OC(=O)CCC(=O)O:

conformer,shape,energy above the lowest (kJ/mol)
1,C1-C2-C4-N5 82°; C4-N5-O6-C7 177°; N5-O6-C7-O8 177°; O6-C7-C9-C10 -176°; C7-C9-C10-C11 68°,0.0
2,C1-C2-C4-N5 81°; C4-N5-O6-C7 -168°; N5-O6-C7-O8 5°; O6-C7-C9-C10 -163°; C7-C9-C10-C11 67°,2.4
3,C1-C2-C4-N5 -152°; C4-N5-O6-C7 159°; N5-O6-C7-O8 -8°; O6-C7-C9-C10 161°; C7-C9-C10-C11 -67°,2.6
4,C1-C2-C4-N5 -124°; C4-N5-O6-C7 172°; N5-O6-C7-O8 -3°; O6-C7-C9-C10 164°; C7-C9-C10-C11 -67°,3.7
5,C1-C2-C4-N5 -120°; C4-N5-O6-C7 180°; N5-O6-C7-O8 180°; O6-C7-C9-C10 -180°; C7-C9-C10-C11 -179°,4.0

CC(C)/C=N/OC(=O)CCCl:

conformer,shape,energy above the lowest (kJ/mol)
1,C1-C2-C4-N5 -120°; C4-N5-O6-C7 -180°; N5-O6-C7-O8 180°; O6-C7-C9-C10 -180°; C7-C9-C10-Cl11 180°,0.0
2,C1-C2-C4-N5 -123°; C4-N5-O6-C7 -180°; N5-O6-C7-O8 -180°; O6-C7-C9-C10 180°; C7-C9-C10-Cl11 -180°,0.4
3,C1-C2-C4-N5 119°; C4-N5-O6-C7 179°; N5-O6-C7-O8 0°; O6-C7-C9-C10 180°; C7-C9-C10-Cl11 180°,1.3
4,C1-C2-C4-N5 -122°; C4-N5-O6-C7 -172°; N5-O6-C7-O8 4°; O6-C7-C9-C10 -176°; C7-C9-C10-Cl11 180°,1.8
5,C1-C2-C4-N5 -118°; C4-N5-O6-C7 -178°; N5-O6-C7-O8 -176°; O6-C7-C9-C10 170°; C7-C9-C10-Cl11 -75°,4.0